# Conformers of C=C/C=C/OCC(=C)C#CC, calculated (isolated molecules, atoms numbered as in the SMILES, hydrogens last, ±0.4 kJ/mol)

conformer: shape, relative energy (kJ/mol)
1: C1-C2-C3-C4 179°; C3-C4-O5-C6 -6°; C4-O5-C6-C7 81°; O5-C6-C7-C8 8°, 0.0
2: C1-C2-C3-C4 -179°; C3-C4-O5-C6 174°; C4-O5-C6-C7 -79°; O5-C6-C7-C8 -3°, 2.9
3: C1-C2-C3-C4 179°; C3-C4-O5-C6 1°; C4-O5-C6-C7 177°; O5-C6-C7-C8 118°, 3.0
4: C1-C2-C3-C4 180°; C3-C4-O5-C6 0°; C4-O5-C6-C7 74°; O5-C6-C7-C8 -137°, 4.6
5: C1-C2-C3-C4 180°; C3-C4-O5-C6 -169°; C4-O5-C6-C7 -177°; O5-C6-C7-C8 2°, 6.5